# Calculated bond strengths of CC(=O)C=C(O)C(C)(C)C (isolated molecules, 298.15 K, some bonds left out, from a machine-learned potential, ±0.5 kcal/mol)

bond: radicals formed | bond dissociation enthalpy (kcal/mol)
- C-C: C[C](C)C(O)=CC(C)=O + [CH3] | 75.4
- C-C: [CH3] + CC(C)(C)C(O)=C[C]=O | 88.6
- C-H: [CH2]C(=O)C=C(O)C(C)(C)C + [H] | 95.8
- O-H: CC(=O)C=C([O])C(C)(C)C + [H] | 96.2
- C-H: [CH2]C(C)(C)C(O)=CC(C)=O + [H] | 102.4
- C-C: C[C]=O + [CH]=C(O)C(C)(C)C | 108.7
- C-H: CC(=O)[C]=C(O)C(C)(C)C + [H] | 115.2
- C-O: CC(=O)C=[C]C(C)(C)C + [OH] | 118.7